## Electron affinities of radicals (calculated, isolated molecules, 298.15 K, ±2 kJ/mol)

{"radical": "N=C([CH]C(N)=O)C(N)=O", "anion": "N=C([CH-]C(N)=O)C(N)=O", "electron_affinity_kj_per_mol": 241.6}
{"radical": "[NH]C(=O)CC(=N)C(N)=O", "anion": "N=C(CC([NH-])=O)C(N)=O", "electron_affinity_kj_per_mol": 351.5}
{"radical": "[NH]C(=O)C(=N)CC(N)=O", "anion": "N=C(CC(N)=O)C([NH-])=O", "electron_affinity_kj_per_mol": 365.4}
{"radical": "CS[CH]C(=O)Nc1cccc(S)c1", "anion": "CS[CH-]C(=O)Nc1cccc(S)c1", "electron_affinity_kj_per_mol": 215.8}
{"radical": "CSCC(=O)[N]c1cccc(S)c1", "anion": "CSCC(=O)[N-]c1cccc(S)c1", "electron_affinity_kj_per_mol": 292.0}
{"radical": "CSCC(=O)Nc1cccc([S])c1", "anion": "CSCC(=O)Nc1cccc([S-])c1", "electron_affinity_kj_per_mol": 245.6}
{"radical": "[CH2]C(=O)C(C)=CC(N)=O", "anion": "[CH2-]C(=O)C(C)=CC(N)=O", "electron_affinity_kj_per_mol": 256.7}
{"radical": "CC(=O)C(C)=CC([NH])=O", "anion": "CC(=O)C(C)=CC([NH-])=O", "electron_affinity_kj_per_mol": 318.2}
{"radical": "CCCS[CH]C=O", "anion": "CCCS[CH-]C=O", "electron_affinity_kj_per_mol": 193.3}